Calculated conformers (gas phase, atoms numbered as in the SMILES, hydrogens last, ±0.4 kJ/mol):

**CC[C@H]1[C@H]2C[C@H]2C[C@H](F)C[C@H]1C(C)=O**

conformer: shape, ΔE (kJ/mol)
1: C1-C2-C3-C4 76°; C10-C11-C12-C13 -150°, 0.0
2: C1-C2-C3-C4 77°; C10-C11-C12-C13 -57°, 2.9
3: C1-C2-C3-C4 76°; C10-C11-C12-C13 -78°, 3.9
4: C1-C2-C3-C4 173°; C10-C11-C12-C13 -175°, 3.9
5: C1-C2-C3-C4 64°; C10-C11-C12-C13 -148°, 13.7

**CC[C@H]1[C@H]2C[C@H]2C[C@@H](F)C[C@@H]1C(C)=O**

1: C1-C2-C3-C4 175°; C10-C11-C12-C13 173°, 0.0
2: C1-C2-C3-C4 75°; C10-C11-C12-C13 173°, 1.6
3: C1-C2-C3-C4 175°; C10-C11-C12-C13 41°, 2.4
4: C1-C2-C3-C4 -62°; C10-C11-C12-C13 108°, 6.0
5: C1-C2-C3-C4 64°; C10-C11-C12-C13 104°, 6.2

**CC[C@H]1[C@H](C(=O)Oc2ncncc2C(C)=O)OC[C@@H]1C(C)=O**

1: C1-C2-C3-C4 177°; C3-C4-C5-O6 -83°; C4-C5-O7-C8 -172°; C5-O7-C8-N9 -124°; C12-C13-C14-C15 47°, 0.0
2: C1-C2-C3-C4 180°; C3-C4-C5-O6 -99°; C4-C5-O7-C8 -157°; C5-O7-C8-N9 67°; C12-C13-C14-C15 -159°, 2.8
3: C1-C2-C3-C4 -180°; C3-C4-C5-O6 -96°; C4-C5-O7-C8 -157°; C5-O7-C8-N9 68°; C12-C13-C14-C15 -158°, 3.1
4: C1-C2-C3-C4 -179°; C3-C4-C5-O6 -98°; C4-C5-O7-C8 -163°; C5-O7-C8-N9 74°; C12-C13-C14-C15 -159°, 3.3
5: C1-C2-C3-C4 179°; C3-C4-C5-O6 82°; C4-C5-O7-C8 -170°; C5-O7-C8-N9 60°; C12-C13-C14-C15 158°, 5.0

**CC[C@H]1[C@@H](C(C)=O)CO[C@@H]1C(=O)Oc1ncncc1C(C)=O**

1: C1-C2-C3-C4 88°; C3-C4-C5-C6 -84°; O9-C10-C11-O12 -17°; C10-C11-O13-C14 174°; C11-O13-C14-N15 129°, 0.0
2: C1-C2-C3-C4 57°; C3-C4-C5-C6 -155°; O9-C10-C11-O12 -29°; C10-C11-O13-C14 164°; C11-O13-C14-N15 -75°, 5.7
3: C1-C2-C3-C4 174°; C3-C4-C5-C6 164°; O9-C10-C11-O12 -17°; C10-C11-O13-C14 176°; C11-O13-C14-N15 126°, 6.8
4: C1-C2-C3-C4 66°; C3-C4-C5-C6 72°; O9-C10-C11-O12 -12°; C10-C11-O13-C14 -171°; C11-O13-C14-N15 -121°, 7.6
5: C1-C2-C3-C4 88°; C3-C4-C5-C6 -86°; O9-C10-C11-O12 -10°; C10-C11-O13-C14 -172°; C11-O13-C14-N15 -119°, 9.7

**CC[C@@H]1[C@H](C(=O)Oc2ncncc2C(C)=O)OC[C@@H]1C(C)=O**

1: C1-C2-C3-C4 -177°; C3-C4-C5-O6 -113°; C4-C5-O7-C8 176°; C5-O7-C8-N9 128°; C12-C13-C14-C15 -43°, 0.0
2: C1-C2-C3-C4 61°; C3-C4-C5-O6 76°; C4-C5-O7-C8 172°; C5-O7-C8-N9 -72°; C12-C13-C14-C15 159°, 0.6
3: C1-C2-C3-C4 55°; C3-C4-C5-O6 -117°; C4-C5-O7-C8 171°; C5-O7-C8-N9 121°; C12-C13-C14-C15 -16°, 1.0
4: C1-C2-C3-C4 -179°; C3-C4-C5-O6 69°; C4-C5-O7-C8 178°; C5-O7-C8-N9 -131°; C12-C13-C14-C15 47°, 1.4

**CC[C@H]1[C@H](/C(F)=N/O)[C@H](S(N)(=O)=O)CC(O)(O)[C@@H](NO)[C@H]1[N+](=O)[O-]**

1: C1-C2-C3-C4 164°; C3-C4-C5-F6 -60°; C5-N7-O8-H32 180°; C4-C9-S10-N11 48°; C9-S10-N11-H34 -99°; hydrogen bond N19-H···O24 2.16 Å, 0.0
2: C1-C2-C3-C4 166°; C3-C4-C5-F6 140°; C5-N7-O8-H32 6°; C4-C9-S10-N11 167°; C9-S10-N11-H34 -109°; hydrogen bond N19-H···O23 2.16 Å, 11.3
3: C1-C2-C3-C4 -74°; C3-C4-C5-F6 -62°; C5-N7-O8-H32 -176°; C4-C9-S10-N11 166°; C9-S10-N11-H34 126°; hydrogen bond N19-H···O23 2.16 Å, 13.3
4: C1-C2-C3-C4 -72°; C3-C4-C5-F6 -56°; C5-N7-O8-H32 180°; C4-C9-S10-N11 49°; C9-S10-N11-H34 130°; hydrogen bond O16-H···O20 1.82 Å; hydrogen bond N19-H···O23 2.22 Å, 16.9
5: C1-C2-C3-C4 59°; C3-C4-C5-F6 -58°; C5-N7-O8-H32 -176°; C4-C9-S10-N11 166°; C9-S10-N11-H34 131°; hydrogen bond O20-H···O23 2.27 Å, 19.4